Conformers (computed, gas phase, atoms numbered as in the SMILES, hydrogens last, machine-learned potential, ±0.004 eV)

C#C[C@@]1(CCC[C@@H]2CC[C@@H]2NN)CC[C@@H](CC)CNC1

conformer  shape                                                                                          relative energy (eV)
1          C2-C3-C4-C5 62°; C3-C4-C5-C6 -173°; C4-C5-C6-C7 177°; C5-C6-C7-C8 -67°; C9-C10-N11-N12 81°     0.000
2          C2-C3-C4-C5 61°; C3-C4-C5-C6 -163°; C4-C5-C6-C7 56°; C5-C6-C7-C8 169°; C9-C10-N11-N12 75°      0.012
3          C2-C3-C4-C5 -161°; C3-C4-C5-C6 -62°; C4-C5-C6-C7 -61°; C5-C6-C7-C8 -77°; C9-C10-N11-N12 -174°  0.107
4          C2-C3-C4-C5 -54°; C3-C4-C5-C6 175°; C4-C5-C6-C7 -70°; C5-C6-C7-C8 -64°; C9-C10-N11-N12 72°     0.116
5          C2-C3-C4-C5 -160°; C3-C4-C5-C6 -60°; C4-C5-C6-C7 -173°; C5-C6-C7-C8 -75°; C9-C10-N11-N12 74°   0.148

C#C[C@@]1(CCC[C@@H]2CC[C@@H]2NN)CC[C@H](CC)CNC1

conformer  shape                                                                                         relative energy (eV)
1          C2-C3-C4-C5 -61°; C3-C4-C5-C6 177°; C4-C5-C6-C7 180°; C5-C6-C7-C8 -64°; C9-C10-N11-N12 178°   0.000
2          C2-C3-C4-C5 -62°; C3-C4-C5-C6 173°; C4-C5-C6-C7 67°; C5-C6-C7-C8 -79°; C9-C10-N11-N12 81°     0.006
3          C2-C3-C4-C5 55°; C3-C4-C5-C6 -180°; C4-C5-C6-C7 67°; C5-C6-C7-C8 172°; C9-C10-N11-N12 68°     0.027
4          C2-C3-C4-C5 55°; C3-C4-C5-C6 178°; C4-C5-C6-C7 -63°; C5-C6-C7-C8 -155°; C9-C10-N11-N12 170°   0.052
5          C2-C3-C4-C5 177°; C3-C4-C5-C6 176°; C4-C5-C6-C7 -64°; C5-C6-C7-C8 -155°; C9-C10-N11-N12 169°  0.071

C#C[C@@]1(CCC[C@@H]2CC[C@H]2NN)CC[C@H](CC)CNC1

conformer  shape                                                                                           relative energy (eV)
1          C2-C3-C4-C5 -62°; C3-C4-C5-C6 176°; C4-C5-C6-C7 61°; C5-C6-C7-C8 165°; C9-C10-N11-N12 47°       0.000
2          C2-C3-C4-C5 62°; C3-C4-C5-C6 179°; C4-C5-C6-C7 -79°; C5-C6-C7-C8 174°; C9-C10-N11-N12 -63°      0.008
3          C2-C3-C4-C5 54°; C3-C4-C5-C6 180°; C4-C5-C6-C7 178°; C5-C6-C7-C8 -71°; C9-C10-N11-N12 44°       0.026
4          C2-C3-C4-C5 -171°; C3-C4-C5-C6 -172°; C4-C5-C6-C7 -178°; C5-C6-C7-C8 175°; C9-C10-N11-N12 175°  0.141
5          C2-C3-C4-C5 173°; C3-C4-C5-C6 175°; C4-C5-C6-C7 62°; C5-C6-C7-C8 -90°; C9-C10-N11-N12 -81°      0.157

NCc1cccnc1Cc1ccccc1

conformer  shape                                                                         relative energy (eV)
1          H16-N1-C2-C3 -55°; N1-C2-C3-C4 85°; N7-C8-C9-C10 -106°; C8-C9-C10-C11 52°     0.000
2          H16-N1-C2-C3 62°; N1-C2-C3-C4 -108°; N7-C8-C9-C10 -101°; C8-C9-C10-C11 -131°  0.019
3          H16-N1-C2-C3 71°; N1-C2-C3-C4 14°; N7-C8-C9-C10 -99°; C8-C9-C10-C11 48°       0.031
4          H16-N1-C2-C3 72°; N1-C2-C3-C4 11°; N7-C8-C9-C10 107°; C8-C9-C10-C11 133°      0.033
5          H16-N1-C2-C3 -58°; N1-C2-C3-C4 94°; N7-C8-C9-C10 100°; C8-C9-C10-C11 -50°     0.053

C[S@@](=O)CC(=O)O/N=C/c1ccc(F)cc1

conformer  shape                                                                                       relative energy (eV)
1          C1-S2-C4-C5 -63°; S2-C4-C5-O6 85°; C4-C5-O7-N8 180°; C5-O7-N8-C9 -157°; N8-C9-C10-C11 1°    0.000
2          C1-S2-C4-C5 76°; S2-C4-C5-O6 -101°; C4-C5-O7-N8 -2°; C5-O7-N8-C9 -177°; N8-C9-C10-C11 -6°   0.002
3          C1-S2-C4-C5 74°; S2-C4-C5-O6 -82°; C4-C5-O7-N8 -178°; C5-O7-N8-C9 175°; N8-C9-C10-C11 178°  0.003
4          C1-S2-C4-C5 76°; S2-C4-C5-O6 -30°; C4-C5-O7-N8 177°; C5-O7-N8-C9 -179°; N8-C9-C10-C11 1°    0.025
5          C1-S2-C4-C5 72°; S2-C4-C5-O6 -5°; C4-C5-O7-N8 1°; C5-O7-N8-C9 180°; N8-C9-C10-C11 0°        0.030

C[S@@](=O)CC(=O)O/N=C\c1ccc(F)cc1

conformer  shape                                                                                         relative energy (eV)
1          C1-S2-C4-C5 -58°; S2-C4-C5-O6 88°; C4-C5-O7-N8 -175°; C5-O7-N8-C9 -162°; N8-C9-C10-C11 -157°  0.000
2          C1-S2-C4-C5 179°; S2-C4-C5-O6 -89°; C4-C5-O7-N8 178°; C5-O7-N8-C9 166°; N8-C9-C10-C11 157°    0.073
3          C1-S2-C4-C5 -70°; S2-C4-C5-O6 89°; C4-C5-O7-N8 -12°; C5-O7-N8-C9 154°; N8-C9-C10-C11 147°     0.081
4          C1-S2-C4-C5 71°; S2-C4-C5-O6 -5°; C4-C5-O7-N8 0°; C5-O7-N8-C9 178°; N8-C9-C10-C11 2°          0.092